Acidities, calculated (gas phase, 298.15 K, from a machine-learned potential, ±0.5 kcal/mol)

**N#Cc1ccc(CC(=O)F)cc1**

| ion formed | atom | deprotonation enthalpy (kcal/mol) |
| --- | --- | --- |
| N#Cc1ccc([CH-]C(=O)F)cc1 | C | 327.6 |

**NCC(=O)F**

| ion formed | atom | deprotonation enthalpy (kcal/mol) |
| --- | --- | --- |
| N[CH-]C(=O)F | C | 360.7 |
| [NH-]CC(=O)F | N | 384.2 |

**NCCC(=O)F**

| ion formed | atom | deprotonation enthalpy (kcal/mol) |
| --- | --- | --- |
| NC[CH-]C(=O)F | C | 357.1 |
| [NH-]CCC(=O)F | N | 386.6 |

**Nc1ccc(CC(=O)F)cc1**

| ion formed | atom | deprotonation enthalpy (kcal/mol) |
| --- | --- | --- |
| Nc1ccc([CH-]C(=O)F)cc1 | C | 346.1 |
| [NH-]c1ccc(CC(=O)F)cc1 | N | 360.0 |